Electron affinities of radicals (calculated, gas phase, 298.15 K, ±0.019 eV)

| radical | anion | electron affinity (eV) |
| --- | --- | --- |
| FC1=CC(F)=N[N]1 | Fc1cc(F)[n-]n1 | 3.315 |
| O=C1[CH]CCC=C1 | O=C1C=CCC[CH-]1 | 1.630 |
| [C]#CCC1CNC1=O | [C-]#CCC1CNC1=O | 3.177 |
| C#CC[C]1CNC1=O | C#CC[C-]1CNC1=O | 1.775 |
| C#CCC1C[N]C1=O | C#CCC1C[N-]C1=O | 2.914 |
| [CH2]C(=O)NCS | [CH2-]C(=O)NCS | 1.876 |
| CC(=O)[N]CS | CC(=O)[N-]CS | 3.017 |
| CC(=O)NC[S] | CC(=O)NC[S-] | 2.533 |
| C[C](N)C(=O)NCC#N | C[C-](N)C(=O)NCC#N | 1.401 |
| CC(N)C(=O)[N]CC#N | CC(N)C(=O)[N-]CC#N | 3.585 |
| CC(N)C(=O)N[CH]C#N | CC(N)C(=O)N[CH-]C#N | 1.702 |
| CCC[CH]C(N)=O | CCC[CH-]C(N)=O | 1.442 |
| CCCCC([NH])=O | CCCCC([NH-])=O | 2.830 |